Effects of one substituent, computed (isolated molecules, 298.15 K, ±3 kJ/mol)

**Bond dissociation enthalpy**

| substituent | molecule | product | bond dissociation enthalpy (kJ/mol) |
| --- | --- | --- | --- |
| amino | COC(=O)c1ccc2ccc(N)cc2n1 | COC(=O)c1c[c]c2ccc(N)cc2n1 + [H] | 471 |
| isopropyl | COC(=O)c1ccc2ccc(C(C)C)cc2n1 | COC(=O)c1c[c]c2ccc(C(C)C)cc2n1 + [H] | 471 |
| tert-butyl | COC(=O)c1ccc2ccc(C(C)(C)C)cc2n1 | COC(=O)c1c[c]c2ccc(C(C)(C)C)cc2n1 + [H] | 471 |
| ethyl | CCc1ccc2ccc(C(=O)OC)nc2c1 | CCc1ccc2[c]cc(C(=O)OC)nc2c1 + [H] | 471 |
| aminomethyl | COC(=O)c1ccc2ccc(CN)cc2n1 | COC(=O)c1c[c]c2ccc(CN)cc2n1 + [H] | 471 |
| hydroxy | COC(=O)c1ccc2ccc(O)cc2n1 | COC(=O)c1c[c]c2ccc(O)cc2n1 + [H] | 471 |
| methylthio | COC(=O)c1ccc2ccc(SC)cc2n1 | COC(=O)c1c[c]c2ccc(SC)cc2n1 + [H] | 471 |
| vinyl | C=Cc1ccc2ccc(C(=O)OC)nc2c1 | C=Cc1ccc2[c]cc(C(=O)OC)nc2c1 + [H] | 471 |
| hydroxymethyl | COC(=O)c1ccc2ccc(CO)cc2n1 | COC(=O)c1c[c]c2ccc(CO)cc2n1 + [H] | 472 |
| acetoxy | COC(=O)c1ccc2ccc(OC(C)=O)cc2n1 | COC(=O)c1c[c]c2ccc(OC(C)=O)cc2n1 + [H] | 472 |
| fluoro | COC(=O)c1ccc2ccc(F)cc2n1 | COC(=O)c1c[c]c2ccc(F)cc2n1 + [H] | 472 |
| ethynyl | C#Cc1ccc2ccc(C(=O)OC)nc2c1 | C#Cc1ccc2[c]cc(C(=O)OC)nc2c1 + [H] | 472 |
| methoxycarbonyl | COC(=O)c1ccc2ccc(C(=O)OC)nc2c1 | COC(=O)c1ccc2[c]cc(C(=O)OC)nc2c1 + [H] | 472 |
| bromo | COC(=O)c1ccc2ccc(Br)cc2n1 | COC(=O)c1c[c]c2ccc(Br)cc2n1 + [H] | 472 |
| acetyl | COC(=O)c1ccc2ccc(C(C)=O)cc2n1 | COC(=O)c1c[c]c2ccc(C(C)=O)cc2n1 + [H] | 472 |
| carbamoyl | COC(=O)c1ccc2ccc(C(N)=O)cc2n1 | COC(=O)c1c[c]c2ccc(C(N)=O)cc2n1 + [H] | 472 |
| carboxy | COC(=O)c1ccc2ccc(C(=O)O)cc2n1 | COC(=O)c1c[c]c2ccc(C(=O)O)cc2n1 + [H] | 472 |
| trifluoromethyl | COC(=O)c1ccc2ccc(C(F)(F)F)cc2n1 | COC(=O)c1c[c]c2ccc(C(F)(F)F)cc2n1 + [H] | 473 |
| methylsulfonyl | COC(=O)c1ccc2ccc(S(C)(=O)=O)cc2n1 | COC(=O)c1c[c]c2ccc(S(C)(=O)=O)cc2n1 + [H] | 473 |
| nitro | COC(=O)c1ccc2ccc([N+](=O)[O-])cc2n1 | COC(=O)c1c[c]c2ccc([N+](=O)[O-])cc2n1 + [H] | 473 |

**Proton affinity**

| substituent | molecule | product | proton affinity (kJ/mol) |
| --- | --- | --- | --- |
| cyano | N#Cc1ccnc(O)n1 | N#Cc1cc[nH+]c(O)n1 | 851 |
| carbamoyl | NC(=O)c1ccnc(O)n1 | NC(=O)c1cc[nH+]c(O)n1 | 883 |
| H | Oc1ncccn1 | Oc1nccc[nH+]1 | 897 |
| 4-pyridyl | Oc1nccc(-c2ccncc2)n1 | Oc1nc(-c2ccncc2)cc[nH+]1 | 907 |
| hydroxy | Oc1ccnc(O)n1 | Oc1cc[nH+]c(O)n1 | 913 |
| vinyl | C=Cc1ccnc(O)n1 | C=Cc1cc[nH+]c(O)n1 | 921 |
| phenyl | Oc1nccc(-c2ccccc2)n1 | Oc1nc(-c2ccccc2)cc[nH+]1 | 933 |
| amino | Nc1ccnc(O)n1 | Nc1cc[nH+]c(O)n1 | 955 |

| substituent | molecule | product | proton affinity (kJ/mol) |
| --- | --- | --- | --- |
| cyano | N#CCNC(=O)OCC(F)(F)F | N#CCNC(=O)[OH+]CC(F)(F)F | 689 |
| fluoro | O=C(NCF)OCC(F)(F)F | O=C(NCF)[OH+]CC(F)(F)F | 701 |
| chloro | O=C(NCCl)OCC(F)(F)F | O=C(NCCl)[OH+]CC(F)(F)F | 713 |
| ethynyl | C#CCNC(=O)OCC(F)(F)F | C#CCNC(=O)[OH+]CC(F)(F)F | 733 |
| mercapto | O=C(NCS)OCC(F)(F)F | O=C(NCS)[OH+]CC(F)(F)F | 735 |
| hydroxy | O=C(NCO)OCC(F)(F)F | O=C(NCO)[OH+]CC(F)(F)F | 743 |
| phenyl | O=C(NCc1ccccc1)OCC(F)(F)F | O=C(NCc1ccccc1)[OH+]CC(F)(F)F | 759 |